**Computed isomers (gas phase, 298.15 K)**

**C9H15F3N2OS (±3 kJ/mol)**

isomer,ΔH relative to the lowest isomer listed (kJ/mol)
N[C@@H]1SCC[C@@H]2[C@@H]1OCCCN2C(F)(F)F,0
CO[C@@]12NCN[C@@H]1CC[C@]2(SC)C(F)(F)F,40

**C11H17FO2 (±1 kJ/mol)**

isomer,ΔH relative to the lowest isomer listed (kJ/mol)
COC(=O)[C@@H]1CC[C@H]2C[C@@H](F)C[C@@H]2C1,0
COC(=O)[C@@H]1CC[C@@H]2C[C@@H](F)C[C@@H]2C1,2
COC(=O)[C@@H]1CC[C@H]2C[C@@H](F)C[C@H]2C1,3
COC(=O)[C@@H]1CC[C@@H]2C[C@H](F)C[C@@H]2C1,3